Distorted molecules, computed positions (Å), relaxed positions (Å), forces (eV/Å, ±0.009) and work on the way back, half of force times distance (eV). Atoms in the order of the SMILES, hydrogens last

**CC(=O)OCC[C@H](Br)c1ccc(F)cc1**

atom x y z x0 y0 z0 Fx Fy Fz work
C1 -1.924 -0.162 -1.890 -1.912 -0.206 -1.850 5.203 -5.817 5.067 0.261
C2 -0.484 0.343 -1.983 -0.535 0.363 -1.994 -8.980 4.535 6.394 0.239
O3 0.288 -0.088 -2.633 0.336 -0.066 -2.707 8.471 -3.863 -6.242 0.392
O4 -0.350 1.488 -1.144 -0.381 1.446 -1.205 -2.400 -0.653 -0.252 0.059
C5 0.830 2.152 -1.146 0.922 2.045 -1.220 5.200 -10.037 -6.052 1.000
C6 1.992 1.115 -0.418 1.967 1.247 -0.455 -0.911 8.861 1.212 0.574
C7 1.547 0.965 0.984 1.555 0.945 0.978 1.939 -4.600 -1.675 0.059
Br8 3.103 0.375 2.035 3.177 0.441 1.986 0.531 0.323 0.521 0.018
C9 0.691 -0.245 1.020 0.531 -0.136 1.150 -5.631 21.779 12.295 2.437
C10 -0.670 0.105 1.862 -0.602 0.101 1.923 3.562 -0.014 -0.750 0.098
C11 -1.575 -0.858 2.096 -1.573 -0.881 2.095 -0.013 -0.642 0.212 0.007
C12 -1.324 -2.115 1.586 -1.383 -2.105 1.483 1.921 0.399 -3.821 0.142
F13 -2.288 -3.030 1.615 -2.313 -3.060 1.639 0.106 -0.519 0.362 0.011
C14 -0.226 -2.213 0.628 -0.268 -2.379 0.710 -9.005 -10.752 3.442 1.223
C15 0.631 -1.289 0.587 0.689 -1.386 0.549 8.355 -15.168 -12.810 1.221
H16 -2.133 -0.368 -0.750 -2.095 -0.441 -0.801 0.483 0.334 -1.988 0.048
H17 -2.555 0.493 -2.118 -2.648 0.534 -2.159 -5.179 5.371 -2.368 0.399
H18 -2.025 -1.136 -2.381 -2.001 -1.099 -2.457 0.049 0.572 -0.167 0.018
H19 0.857 3.052 -0.855 0.770 3.019 -0.760 -0.411 6.532 2.617 0.034
H20 1.300 2.080 -2.341 1.247 2.177 -2.251 -1.280 0.724 3.051 0.206
H21 2.073 0.297 -0.964 2.197 0.326 -0.985 0.498 -3.613 -2.216 0.002
H22 2.882 1.799 -0.451 2.876 1.851 -0.443 -0.389 -1.052 -0.173 -0.027
H23 1.124 1.759 1.461 1.221 1.852 1.479 -0.881 2.148 1.070 0.067
H24 -0.815 1.033 2.397 -0.735 1.066 2.394 0.340 0.383 -0.420 0.021
H25 -2.452 -0.721 2.659 -2.456 -0.709 2.691 -0.925 0.426 0.680 0.015
H26 -0.181 -3.394 0.283 -0.159 -3.350 0.251 0.440 3.474 0.214 0.078
H27 1.468 -1.623 -0.227 1.570 -1.595 -0.042 -1.095 0.867 1.800 0.123

Sum of the work: 8.723 eV. Energy above the relaxed shape: 8.426 eV

**CC(C)(C)[C@H]1COC(=O)[C@H]1S**

atom x y z x0 y0 z0 Fx Fy Fz work
C1 -2.026 0.255 -0.056 -2.051 0.248 -0.052 -1.481 -0.009 -0.745 0.017
C2 -0.790 -0.268 0.625 -0.767 -0.245 0.615 1.346 0.126 -0.619 0.020
C3 -0.658 -1.797 0.457 -0.658 -1.762 0.450 -0.206 1.245 -0.736 0.024
C4 -0.833 0.059 2.111 -0.839 0.062 2.115 -1.523 -0.283 -0.019 0.004
C5 0.419 0.521 0.016 0.421 0.544 0.037 -0.274 0.173 1.466 0.017
C6 1.818 0.105 0.429 1.825 0.094 0.429 0.778 -0.995 0.390 0.008
O7 2.701 0.853 -0.435 2.701 0.829 -0.443 0.123 0.024 0.227 -0.001
C8 2.038 1.234 -1.537 2.034 1.212 -1.555 0.540 -0.126 -0.965 0.009
O9 2.552 1.818 -2.461 2.550 1.816 -2.449 -0.463 -0.306 0.815 0.006
C10 0.620 0.713 -1.446 0.591 0.740 -1.471 -1.024 0.991 -1.515 0.047
S11 0.475 -0.791 -2.450 0.486 -0.787 -2.469 0.497 0.096 -0.767 0.010
H12 -2.933 -0.171 0.411 -2.919 -0.227 0.406 0.336 -0.117 -0.284 0.006
H13 -2.172 1.335 0.074 -2.160 1.328 0.062 0.398 -0.082 -0.029 0.003
H14 -2.074 0.046 -1.162 -2.060 0.010 -1.116 0.174 0.050 1.112 0.026
H15 -1.510 -2.228 0.924 -1.518 -2.229 0.933 -0.708 -0.610 0.419 0.005
H16 -0.659 -2.079 -0.591 -0.661 -2.073 -0.591 -0.057 -0.091 -0.042 0.000
H17 0.230 -2.177 0.906 0.238 -2.159 0.925 0.621 -0.269 0.431 0.004
H18 0.039 -0.254 2.620 0.055 -0.281 2.637 1.030 -0.484 0.483 0.019
H19 -0.933 1.124 2.293 -0.950 1.133 2.293 -0.203 0.191 -0.048 0.003
H20 -1.694 -0.477 2.580 -1.696 -0.446 2.559 0.564 0.503 -0.287 0.010
H21 0.296 1.548 0.395 0.310 1.566 0.417 -0.021 -0.086 0.006 -0.001
H22 2.130 0.361 1.455 2.097 0.347 1.450 -0.374 -0.206 -0.430 0.009
H23 1.990 -0.990 0.237 1.984 -0.969 0.254 -0.069 0.999 0.220 0.013
H24 -0.058 1.468 -1.889 -0.077 1.486 -1.890 0.313 -0.416 0.319 -0.007
H25 1.054 -0.224 -3.556 1.061 -0.236 -3.546 -0.314 -0.318 0.598 0.004

Sum of the work: 0.255 eV. Energy above the relaxed shape: 0.254 eV